Isomers (computed, gas phase, 298.15 K)

C5H11NO4 (±0.02 eV)

isomer,ΔH relative to the lowest isomer listed (eV)
NCCC(O)(O)CC(=O)O,0.000
NC(=O)CC(O)(O)CCO,0.101
CC(=O)NCC(O)(O)CO,0.221
CC(=O)OCC(O)(O)CN,0.371
COCC(O)(O)CC(N)=O,0.596
CN(C)CC(O)(O)C(=O)O,0.657
COC(=O)C(O)(O)CCN,0.670
CC(C)C(O)(O)C[N+](=O)[O-],3.201

C10H11FS (±0.01 eV)

isomer,ΔH relative to the lowest isomer listed (eV)
CS/C=C/c1cccc(CF)c1,0.000
CS/C=C\c1cccc(CF)c1,0.004

C15H22N2OS2 (±0.013 eV)

isomer,ΔH relative to the lowest isomer listed (eV)
OCCCN(c1cccnc1)[C@]12CCS[C@H]1CCSC2,0.000
OCCCN(c1cccnc1)[C@]12CCS[C@@H]1CCSC2,0.143

C3H8Si2 (±0.011 eV)

isomer,ΔH relative to the lowest isomer listed (eV)
C#C[SiH2]C[SiH3],0.000
[SiH3]C1=C[C@H]1[SiH3],1.436

C4H10BNO4S2 (±0.01 eV)

isomer,ΔH relative to the lowest isomer listed (eV)
NS(=O)(=O)[C@H]1CC[C@@H](B(O)O)S1,0.000
NS(=O)(=O)[C@H]1CC[C@H](B(O)O)S1,0.256

C9H13NO3 (±0.01 eV)

isomer,ΔH relative to the lowest isomer listed (eV)
C=C(C)/C=N/OC(=O)CCC(C)=O,0.000
C=C(C)/C=N\OC(=O)CCC(C)=O,0.174

C8H11NO (±0.009 eV)

isomer,ΔH relative to the lowest isomer listed (eV)
CC(=O)C[C@H]1C[C@@H]1CC#N,0.000
CC(=O)C[C@H]1C[C@H]1CC#N,0.069

C11H16N2O2Si (±0.03 eV)

isomer,ΔH relative to the lowest isomer listed (eV)
CC(=O)N(c1ccc(C=O)cn1)[Si](C)(C)C,0.000
C[Si](C)(C)CC(=N)c1ccc([N+](=O)[O-])cc1,3.611